## Proton affinities (calculated, isolated molecules, 298.15 K, ±0.6 kcal/mol)

### CC(=O)c1ccccc1C1CC1

ion formed	atom	proton affinity (kcal/mol)
CC(=[OH+])c1ccccc1C1CC1	O	214.3

### CC(=O)c1ccccc1Cc1ccccc1

ion formed	atom	proton affinity (kcal/mol)
CC(=[OH+])c1ccccc1Cc1ccccc1	O	208.2